Electron affinities of radicals (computed, gas phase, 298.15 K, ±0.02 eV)

radical: anion, electron affinity (eV)
[CH2]C(=O)C(=C)C1CO1: C=C(C([CH2-])=O)C1CO1, 2.123